# Geometry and vibrations (calculated, isolated molecules, Å, at the energy minimum)

## N#CC[C@@H]1O[C@H]1O, C4H5NO2

12
C4H5NO2
C -0.2397 -1.2374 0.4092
O 0.1083 2.3830 -0.7954
O -0.6320 1.1163 1.0807
H 1.2924 0.3403 0.5908
H -0.1312 -1.6512 1.4117
C 0.5255 -2.0590 -0.5284
C -0.4804 1.2437 -0.3221
H 0.8255 2.6278 -0.2042
H -1.2959 -1.2774 0.1477
H -1.3572 1.0058 -0.9098
C 0.2357 0.1934 0.3930
N 1.1488 -2.6852 -1.2732

Frequencies (harmonic, cm-1): 64, 124, 246, 271, 322, 361, 442, 525, 570, 822, 850, 951, 979, 1072, 1104, 1139, 1164, 1233, 1285, 1314, 1335, 1418, 1478, 1526, 2302, 3069, 3117, 3137, 3179, 3825
Zero-point energy: 234.6 kJ/mol
Entropy at 298.15 K (vibrations below 60 cm^-1 counted as 60): 349.2 J/(mol K)
Rotational constants (GHz): 6.384, 1.468, 1.263

## N#CC[C@@H]1O[C@@H]1c1ccc(C(F)(F)F)cc1, C11H8F3NO

24
C11H8F3NO
C -1.1151 1.7495 0.9747
H 2.3854 -1.5065 -2.6487
C 1.9512 -1.2993 -1.6712
H 0.2418 -1.1727 1.9992
F -1.3840 3.2343 2.7836
C 3.0256 -1.1685 -0.6868
C 1.0170 -2.4142 -1.2716
N 3.8534 -1.0954 0.1164
H -0.2828 1.0903 2.8390
C -0.1794 -2.1552 -0.4611
C -0.2259 -0.4492 1.3446
F -2.6026 3.5681 1.0377
H -1.8952 2.1363 -0.9860
C -1.4031 3.1421 1.4517
F -0.5016 4.0172 0.9836
H -0.5465 -2.9760 0.1456
C -0.5173 0.8223 1.8199
C -1.1230 0.1411 -0.8126
H 1.4073 -0.3584 -1.7329
H 1.4678 -3.3986 -1.2135
C -1.4211 1.4119 -0.3393
C -0.5207 -0.7929 0.0269
H -1.3577 -0.1370 -1.8299
O -0.2736 -2.3892 -1.8693

Frequencies (harmonic, cm-1): 4, 20, 34, 59, 110, 135, 162, 227, 240, 284, 354, 361, 385, 405, 409, 455, 490, 521, 547, 586, 606, 641, 663, 744, 772, 814, 834, 858, 868, 911, 952, 973, 986, 999, 1037, 1052, 1090, 1109, 1127, 1155, 1180, 1201, 1208, 1224, 1246, 1284, 1322, 1335, 1340, 1358, 1400, 1441, 1475, 1487, 1564, 1629, 1671, 2301, 3074, 3124, 3136, 3149, 3185, 3198, 3212, 3220
Zero-point energy: 448.3 kJ/mol
Entropy at 298.15 K (vibrations below 60 cm^-1 counted as 60): 496.7 J/(mol K)
Rotational constants (GHz): 1.035, 0.268, 0.243

## N#Cc1ccc([C@@H]2O[C@@H]2C#N)cc1, C10H6N2O

19
C10H6N2O
H -0.8658 0.1762 -2.2701
N 3.2637 -1.1049 0.7015
H 1.8537 -3.1314 -1.3474
C -0.2709 -0.5166 -0.3248
N -1.5834 4.4032 1.3815
C -0.1414 -0.1931 1.0241
C -0.9527 2.0256 0.5621
C 1.4564 -2.4314 -0.6242
O 0.3324 -2.8902 0.1178
H -0.3805 1.3352 2.5122
H -1.4637 2.4437 -1.4813
C 2.4563 -1.6937 0.1200
C -1.3015 3.3403 1.0186
H -0.4050 -2.1818 -1.7312
H 0.2188 -0.9360 1.7203
C -0.7542 0.4317 -1.2247
C -1.0921 1.7032 -0.7887
C -0.4807 1.0755 1.4689
C 0.1106 -1.8556 -0.8346

Frequencies (harmonic, cm-1): 43, 60, 105, 128, 184, 207, 239, 314, 362, 408, 454, 497, 550, 552, 574, 606, 651, 713, 747, 803, 848, 858, 877, 911, 973, 985, 997, 1040, 1079, 1130, 1145, 1197, 1216, 1224, 1273, 1318, 1339, 1384, 1425, 1462, 1552, 1616, 1664, 2283, 2298, 3143, 3170, 3185, 3206, 3213, 3220
Zero-point energy: 355.5 kJ/mol
Entropy at 298.15 K (vibrations below 60 cm^-1 counted as 60): 432.4 J/(mol K)
Rotational constants (GHz): 1.938, 0.448, 0.406

## N#Cc1ccc([C@@H]2O[C@H]2C#N)cc1, C10H6N2O

19
C10H6N2O
C -1.1875 -1.5881 -1.5024
C -1.7072 -2.5485 -2.4330
N -2.1236 -3.3237 -3.1856
H 0.4722 1.3670 -1.4278
H 2.4045 1.2762 0.4036
H -0.4157 -0.3015 -3.0375
C -0.5262 -0.4522 -1.9739
N 3.0533 2.3640 3.3619
O 0.7303 2.5323 0.7753
C -1.3502 -1.7908 -0.1314
H -0.9803 -1.0054 1.8255
H -1.8696 -2.6689 0.2226
H -0.0901 1.2609 2.2518
C -0.0240 0.4745 -1.0736
C 2.4868 2.0685 2.3984
C 0.3723 1.2454 1.2715
C -0.8486 -0.8563 0.7623
C 1.7825 1.6735 1.1958
C -0.1788 0.2730 0.2967

Frequencies (harmonic, cm-1): 47, 52, 97, 136, 152, 200, 239, 304, 359, 408, 470, 483, 521, 550, 560, 582, 651, 737, 743, 832, 850, 860, 889, 922, 977, 991, 999, 1039, 1100, 1127, 1138, 1196, 1218, 1226, 1269, 1312, 1333, 1362, 1430, 1472, 1552, 1616, 1664, 2283, 2298, 3151, 3164, 3187, 3199, 3214, 3215
Zero-point energy: 355.1 kJ/mol
Entropy at 298.15 K (vibrations below 60 cm^-1 counted as 60): 435.0 J/(mol K)
Rotational constants (GHz): 3.255, 0.334, 0.318

## N#Cc1ccc([C@@H]2O[C@H]2C(F)F)cc1, C10H7F2NO

21
C10H7F2NO
C 0.1171 1.2307 0.5943
H -0.1549 2.0406 -0.0674
H 1.0910 -2.0157 0.4773
C -1.1800 -0.6815 -3.4062
C 0.5940 0.5813 4.2244
C 0.5431 0.3794 2.8051
C 0.3628 -0.2470 -1.4077
F -1.9254 -1.7718 -3.0967
O 0.2873 0.9074 -2.2476
H 0.9989 -1.0369 -1.7938
H -0.0795 2.3915 2.3901
F -1.9233 0.0928 -4.2307
C 0.4428 -0.0123 0.0550
N 0.6342 0.7412 5.3706
C 0.1659 1.4294 1.9654
H -1.7086 0.4879 -1.6271
C 0.8770 -0.8649 2.2693
H -0.2860 -0.9993 -3.9415
H 1.1725 -1.6699 2.9257
C 0.8292 -1.0534 0.8962
C -0.8578 0.0706 -2.1548

Frequencies (harmonic, cm-1): 34, 47, 68, 88, 137, 148, 218, 271, 278, 389, 407, 414, 464, 509, 536, 553, 576, 597, 652, 739, 743, 843, 850, 862, 903, 941, 978, 996, 1039, 1080, 1111, 1124, 1132, 1146, 1187, 1197, 1218, 1230, 1268, 1307, 1323, 1340, 1377, 1410, 1445, 1518, 1553, 1616, 1664, 2283, 3105, 3135, 3152, 3185, 3200, 3213, 3214
Zero-point energy: 394.9 kJ/mol
Entropy at 298.15 K (vibrations below 60 cm^-1 counted as 60): 460.7 J/(mol K)
Rotational constants (GHz): 2.263, 0.264, 0.253

## N#Cc1ccc([C@@H]2O[C@@H]2C2CC2)cc1, C12H11NO

25
C12H11NO
C -0.0476 -0.2575 -2.0842
H -2.0247 1.9124 0.2426
C 2.4568 -0.6398 -2.4383
C -1.0733 0.1985 3.0024
C -1.0082 0.3375 4.4285
H 3.2828 -1.1693 -1.9906
H 1.8957 1.4638 -2.8643
H -0.3924 -2.0269 0.5340
C -1.5707 1.2461 2.2240
H -0.1383 0.1034 -3.1059
C -0.6469 -0.9843 2.3969
C 2.2717 0.8082 -2.0926
N -0.9553 0.4529 5.5799
C 1.3266 -0.2234 -1.5376
C -1.2568 -0.1813 -1.2461
H 2.2007 -0.9544 -3.4390
H 1.4220 -0.4612 -0.4887
C -1.1947 -0.0691 0.2332
O -0.8453 -1.4189 -1.8230
H -0.2749 -1.7931 3.0087
C -0.7093 -1.1141 1.0167
H 2.9692 1.2648 -1.4084
H -1.9063 2.1548 2.7017
C -1.6332 1.1048 0.8469
H -2.1476 0.2458 -1.6966

Frequencies (harmonic, cm-1): 36, 52, 66, 110, 129, 181, 225, 255, 283, 362, 409, 412, 467, 512, 544, 557, 589, 651, 703, 747, 774, 806, 836, 845, 860, 876, 893, 915, 943, 979, 995, 1000, 1040, 1055, 1072, 1082, 1126, 1130, 1139, 1195, 1203, 1216, 1222, 1227, 1232, 1280, 1320, 1335, 1336, 1408, 1444, 1476, 1495, 1528, 1550, 1612, 1662, 2280, 3107, 3124, 3147, 3152, 3182, 3192, 3202, 3211, 3215, 3235, 3248
Zero-point energy: 524.5 kJ/mol
Entropy at 298.15 K (vibrations below 60 cm^-1 counted as 60): 459.5 J/(mol K)
Rotational constants (GHz): 1.539, 0.344, 0.323